**Tautomers (computed, isolated molecules, 298.15 K, ±0.02 eV)**

tautomer A: tautomer B | ΔH (A to B) (eV) | ΔG (A to B) (eV) | B at equilibrium (%)
- C#CN1CC(CC)C=C1O: C#CN1CC(CC)CC1=O | -1.038 | -1.035 | >99
- C#CN1CC(Cc2ccccc2)C=C1O: C#CN1CC(Cc2ccccc2)CC1=O | -1.034 | -1.025 | >99
- C#CN1CC(Cl)C=C1O: C#CN1CC(Cl)CC1=O | -0.892 | -0.886 | >99
- C#CN1CC(F)C=C1O: C#CN1CC(F)CC1=O | -0.896 | -0.892 | >99
- C#CN1CC(N(C)C)C=C1O: C#CN1CC(N(C)C)CC1=O | -1.001 | -0.998 | >99
- C#CN1CC(O)C=C1O: C#CN1CC(O)CC1=O | -0.900 | -0.897 | >99
- C#CN1CC(OC(=C)O)CC1=O: C#CN1CC(OC(C)=O)CC1=O | -1.154 | -1.181 | >99
- C#CN1CC(OC(=C)O)C=C1O: C#CN1CC(OC(C)=O)CC1=O | -2.067 | -2.091 | >99
- C#CN1CC(OC(C)=O)C=C1O: C#CN1CC(OC(C)=O)CC1=O | -0.939 | -0.929 | >99
- C#CN1CCC=C1O: C#CN1CCCC1=O | -1.036 | -1.034 | >99
- C=CC1C=C(O)N(C#N)C1: C=CC1CC(=O)N(C#N)C1 | -1.017 | -1.011 | >99
- C=CC1C=C(O)N(C(=O)O)C1: C=CC1CC(=O)N(C(=O)O)C1 | -0.949 | -0.928 | >99
- C=CC1CC(=O)N(C(=C)O)C1: C=CC1CC(=O)N(C(C)=O)C1 | -0.731 | -0.761 | >99
- C=CC1C=C(O)N(C(=C)O)C1: C=CC1CC(=O)N(C(C)=O)C1 | -2.000 | -2.017 | >99
- C=CC1C=C(O)N(C(C)=O)C1: C=CC1CC(=O)N(C(C)=O)C1 | -0.829 | -0.826 | >99
- C=CC1C=C(O)N(C(C)C)C1: C=CC1CC(=O)N(C(C)C)C1 | -1.261 | -1.273 | >99